Calculated enthalpies of isomers (isolated molecules, 298.15 K)

**C10H9NS (±0.9 kJ/mol)**

{"isomer": "N#CC/C=C/c1cccc(S)c1", "relative_enthalpy_kj_per_mol": 0.0}
{"isomer": "N#CC/C=C\\c1cccc(S)c1", "relative_enthalpy_kj_per_mol": 6.4}

**C14H11N3O2 (±3 kJ/mol)**

{"isomer": "O=C(Nc1ccoc1)Nc1cc2ccccc2cn1", "relative_enthalpy_kj_per_mol": 0.0}
{"isomer": "CC(=O)c1ccc2cc(Cc3nnon3)ccc2c1", "relative_enthalpy_kj_per_mol": 229.5}
{"isomer": "COc1ncncc1C#CCC(=O)c1ccccn1", "relative_enthalpy_kj_per_mol": 232.5}
{"isomer": "Oc1ncnnc1C#C[C@@H]1COc2ccccc2C1", "relative_enthalpy_kj_per_mol": 293.3}

**C14H23BrF3N3OS (±1.4 kJ/mol)**

{"isomer": "CN(CBr)[C@@H]1CN[C@@H]2SCCCNC[C@@H]2[C@@]1(O)/C=C/C(F)(F)F", "relative_enthalpy_kj_per_mol": 0.0}
{"isomer": "CN(CBr)[C@@H]1CN[C@@H]2SCCCNC[C@H]2[C@]1(O)/C=C\\C(F)(F)F", "relative_enthalpy_kj_per_mol": 18.2}
{"isomer": "CN(CBr)[C@@H]1CN[C@@H]2SCCCNC[C@H]2[C@]1(O)/C=C/C(F)(F)F", "relative_enthalpy_kj_per_mol": 22.3}
{"isomer": "CN(CBr)[C@@H]1CN[C@@H]2SCCCNC[C@H]2[C@@]1(O)/C=C\\C(F)(F)F", "relative_enthalpy_kj_per_mol": 33.4}

**C7H12O2 (±0.8 kJ/mol)**

{"isomer": "C1CO[C@@H]2CCO[C@@H]2C1", "relative_enthalpy_kj_per_mol": 0.0}
{"isomer": "C1CO[C@@H]2CCO[C@H]2C1", "relative_enthalpy_kj_per_mol": 17.0}